Electron affinities of radicals (calculated, isolated molecules, 298.15 K, from a machine-learned potential, ±2 kJ/mol)

| radical | anion | electron affinity (kJ/mol) |
| --- | --- | --- |
| [O]CCC1COCCC(Br)C1 | [O-]CCC1COCCC(Br)C1 | 233.9 |
| CC(C)(C)c1cccc2c1[N]C(C=O)=C2 | CC(C)(C)c1cccc2cc(C=O)[n-]c12 | 292.2 |
| [C]#CC(=O)CC=O | [C-]#CC(=O)CC=O | 390.1 |
| C#CC(=O)[CH]C=O | C#CC(=O)[CH-]C=O | 306.9 |
| [C]#CC1CSCS1 | [C-]#CC1CSCS1 | 326.4 |
| [NH]C(O)C(=O)OC[N+](=O)[O-] | [NH-]C(O)C(=O)OC[N+](=O)[O-] | 211.7 |
| N[C](O)C(=O)OC[N+](=O)[O-] | N[C-](O)C(=O)OC[N+](=O)[O-] | 136.1 |
| NC([O])C(=O)OC[N+](=O)[O-] | NC([O-])C(=O)OC[N+](=O)[O-] | 287.6 |
| O=[N+]([O-])CNC[S] | O=[N+]([O-])CNC[S-] | 248.9 |